## Reaction enthalpies from bond strengths, computed (gas phase, 298.15 K, bond dissociation enthalpies in kcal/mol, from a machine-learned potential, ±0.5 kcal/mol)

COC(O)(CF)CCF + C -> COC(C)(O)CF + CCF
Broken: C-C in COC(O)(CF)CCF 89.7, C-H in C 104.7
Formed: C-C in COC(C)(O)CF 88.4, C-H in CCF 102.9
ΔH = 194.4 - 191.3 = 3.1 kcal/mol